**Effects of one substituent, calculated (isolated molecules, 298.15 K, ±0.4 kcal/mol)**

Bond dissociation enthalpy

substituent: molecule, product, bond dissociation enthalpy (kcal/mol)
H: CC(=O)CCN, [CH2]C(C)=O + [CH2]N, 78.3
fluoromethyl: CC(=O)CC(N)CF, [CH2]C(C)=O + N[CH]CF, 77.4
ethynyl: C#CC(N)CC(C)=O, C#C[CH]N + [CH2]C(C)=O, 67.3
carboxymethyl: CC(=O)CC(N)CC(=O)O, [CH2]C(C)=O + N[CH]CC(=O)O, 79.1
hydroxy: CC(=O)CC(N)O, [CH2]C(C)=O + N[CH]O, 83.8
4-pyridyl: CC(=O)CC(N)c1ccncc1, [CH2]C(C)=O + N[CH]c1ccncc1, 66.4
hydroxymethyl: CC(=O)CC(N)CO, [CH2]C(C)=O + N[CH]CO, 80.0
4-methylphenyl: CC(=O)CC(N)c1ccc(C)cc1, [CH2]C(C)=O + Cc1ccc([CH]N)cc1, 67.6
tert-butyl: CC(=O)CC(N)C(C)(C)C, [CH2]C(C)=O + CC(C)(C)[CH]N, 77.4

substituent: molecule, product, bond dissociation enthalpy (kcal/mol)
2-hydroxyethyl: C=COCCCO, C=C[O] + [CH2]CCO, 67.5
4-fluorophenyl: C=COCc1ccc(F)cc1, C=C[O] + [CH2]c1ccc(F)cc1, 52.8
2-thienyl: C=COCc1cccs1, C=C[O] + [CH2]c1cccs1, 48.9
nitro: C=COC[N+](=O)[O-], C=C[O] + [CH2][N+](=O)[O-], 64.0
benzyl: C=COCCc1ccccc1, C=C[O] + [CH2]Cc1ccccc1, 66.9
phenoxy: C=COCOc1ccccc1, C=C[O] + [CH2]Oc1ccccc1, 67.5
fluoro: C=COCF, C=C[O] + [CH2]F, 71.8
4-aminophenyl: C=COCc1ccc(N)cc1, C=C[O] + [CH2]c1ccc(N)cc1, 52.1
4-chlorophenyl: C=COCc1ccc(Cl)cc1, C=C[O] + [CH2]c1ccc(Cl)cc1, 52.2
4-cyanophenyl: C=COCc1ccc(C#N)cc1, C=C[O] + [CH2]c1ccc(C#N)cc1, 51.7
dimethylamino: C=COCN(C)C, C=C[O] + [CH2]N(C)C, 61.7
cyanomethyl: C=COCCC#N, C=C[O] + [CH2]CC#N, 66.4
fluoromethyl: C=COCCF, C=C[O] + [CH2]CF, 65.1
acetoxy: C=COCOC(C)=O, C=C[O] + [CH2]OC(C)=O, 67.3
amino: C=COCN, C=C[O] + [CH2]N, 64.0
carboxy: C=COCC(=O)O, C=C[O] + [CH2]C(=O)O, 58.0
methoxymethyl: C=COCCOC, C=C[O] + [CH2]COC, 65.7
dimethylphosphino: C=COCP(C)C, C=C[O] + [CH2]P(C)C, 59.1
hydroxy: C=COCO, C=C[O] + [CH2]O, 67.8
acetyl: C=COCC(C)=O, C=C[O] + [CH2]C(C)=O, 58.5

Hydrogenation of the C=O bond with [H][H]

substituent: molecule, product, reaction enthalpy (kcal/mol)
2-hydroxyethyl: Cc1ccc(CC(=O)CCCO)cc1, Cc1ccc(CC(O)CCCO)cc1, -13.2
methoxymethyl: COCCC(=O)Cc1ccc(C)cc1, COCCC(O)Cc1ccc(C)cc1, -15.8
carbamoyl: Cc1ccc(CC(=O)CC(N)=O)cc1, Cc1ccc(CC(O)CC(N)=O)cc1, -16.9
silyl: Cc1ccc(CC(=O)C[SiH3])cc1, Cc1ccc(CC(O)C[SiH3])cc1, -13.5
cyano: Cc1ccc(CC(=O)CC#N)cc1, Cc1ccc(CC(O)CC#N)cc1, -17.5
cyclobutyl: Cc1ccc(CC(=O)CC2CCC2)cc1, Cc1ccc(CC(O)CC2CCC2)cc1, -15.0
difluoromethyl: Cc1ccc(CC(=O)CC(F)F)cc1, Cc1ccc(CC(O)CC(F)F)cc1, -17.6
H: CC(=O)Cc1ccc(C)cc1, Cc1ccc(CC(C)O)cc1, -14.5